# Conformers, computed (isolated molecules, atoms numbered as in the SMILES, hydrogens last, ±0.004 eV)

## CC[C@@H]1C[C@@H]2CNC[C@@]2(/C=N/O)[C@@H]1F

conformer: shape | relative energy (eV)
1: C1-C2-C3-C4 -62°; C8-C9-C10-N11 -2°; C10-N11-O12-H30 -178° | 0.000
2: C1-C2-C3-C4 -163°; C8-C9-C10-N11 -2°; C10-N11-O12-H30 -178° | 0.020
3: C1-C2-C3-C4 -64°; C8-C9-C10-N11 -85°; C10-N11-O12-H30 179° | 0.034
4: C1-C2-C3-C4 56°; C8-C9-C10-N11 -1°; C10-N11-O12-H30 -178° | 0.077

## CC[C@@H]1C[C@@H]2CNC[C@@]2(/C=N/O)[C@H]1F

1: C1-C2-C3-C4 -171°; C8-C9-C10-N11 137°; C10-N11-O12-H30 179° | 0.000
2: C1-C2-C3-C4 -61°; C8-C9-C10-N11 135°; C10-N11-O12-H30 178° | 0.000
3: C1-C2-C3-C4 -169°; C8-C9-C10-N11 -95°; C10-N11-O12-H30 179° | 0.086
4: C1-C2-C3-C4 62°; C8-C9-C10-N11 111°; C10-N11-O12-H30 179° | 0.107

## CC(=O)NC[C@@](C)(N)O

1: C1-C2-N4-C5 -173°; C2-N4-C5-C6 -80°; N4-C5-C6-C7 -167°; C5-C6-N8-H19 -176°; C5-C6-O9-H21 -24°; hydrogen bond O9-H···O3 1.87 Å | 0.000
2: C1-C2-N4-C5 -175°; C2-N4-C5-C6 -78°; N4-C5-C6-C7 -166°; C5-C6-N8-H19 -175°; C5-C6-O9-H21 -25°; hydrogen bond O9-H···O3 1.86 Å | 0.003
3: C1-C2-N4-C5 176°; C2-N4-C5-C6 85°; N4-C5-C6-C7 67°; C5-C6-N8-H19 -177°; C5-C6-O9-H21 -21°; hydrogen bond O9-H···O3 1.94 Å | 0.022
4: C1-C2-N4-C5 177°; C2-N4-C5-C6 84°; N4-C5-C6-C7 67°; C5-C6-N8-H19 -177°; C5-C6-O9-H21 -22°; hydrogen bond O9-H···O3 1.93 Å | 0.023
5: C1-C2-N4-C5 -172°; C2-N4-C5-C6 103°; N4-C5-C6-C7 -59°; C5-C6-N8-H19 -175°; C5-C6-O9-H21 68° | 0.090

## C#CCC[C@@H](O)[C@@H](O)OC(C)=O

1: C2-C3-C4-C5 65°; C3-C4-C5-O6 64°; C4-C5-O6-H19 171°; C4-C5-C7-O8 -173°; C5-C7-O8-H21 -173°; hydrogen bond O8-H···O12 2.11 Å | 0.000
2: C2-C3-C4-C5 -55°; C3-C4-C5-O6 178°; C4-C5-O6-H19 66°; C4-C5-C7-O8 -162°; C5-C7-O8-H21 25°; hydrogen bond O6-H···O12 1.84 Å; hydrogen bond O8-H···O6 2.02 Å | 0.041
3: C2-C3-C4-C5 -62°; C3-C4-C5-O6 157°; C4-C5-O6-H19 179°; C4-C5-C7-O8 64°; C5-C7-O8-H21 -173°; hydrogen bond O8-H···O12 2.14 Å | 0.065
4: C2-C3-C4-C5 -174°; C3-C4-C5-O6 177°; C4-C5-O6-H19 170°; C4-C5-C7-O8 -172°; C5-C7-O8-H21 -173°; hydrogen bond O6-H···O8 2.19 Å; hydrogen bond O8-H···O12 2.11 Å | 0.069
5: C2-C3-C4-C5 59°; C3-C4-C5-O6 -68°; C4-C5-O6-H19 56°; C4-C5-C7-O8 -65°; C5-C7-O8-H21 -166°; hydrogen bond O8-H···O12 2.20 Å | 0.088

## C#CCC[C@@H](O)[C@H](O)OC(C)=O

1: C2-C3-C4-C5 -177°; C3-C4-C5-O6 63°; C4-C5-O6-H19 64°; C4-C5-C7-O8 57°; C5-C7-O8-H21 171°; hydrogen bond O8-H···O12 2.16 Å | 0.000
2: C2-C3-C4-C5 62°; C3-C4-C5-O6 63°; C4-C5-O6-H19 -168°; C4-C5-C7-O8 -68°; C5-C7-O8-H21 -38°; hydrogen bond O8-H···O6 2.18 Å | 0.037
3: C2-C3-C4-C5 -174°; C3-C4-C5-O6 177°; C4-C5-O6-H19 -171°; C4-C5-C7-O8 -66°; C5-C7-O8-H21 -38°; hydrogen bond O8-H···O6 2.19 Å | 0.102
4: C2-C3-C4-C5 174°; C3-C4-C5-O6 -58°; C4-C5-O6-H19 -161°; C4-C5-C7-O8 -77°; C5-C7-O8-H21 -36°; hydrogen bond O8-H···O6 2.13 Å | 0.123
5: C2-C3-C4-C5 166°; C3-C4-C5-O6 -56°; C4-C5-O6-H19 -60°; C4-C5-C7-O8 55°; C5-C7-O8-H21 169°; hydrogen bond O8-H···O12 2.16 Å | 0.125

## FC(F)(F)O/C=C/C=C/C=C/c1cccs1

1: F1-C2-O5-C6 60°; C2-O5-C6-C7 180°; C6-C7-C8-C9 180°; C8-C9-C10-C11 180°; C10-C11-C12-C13 -180° | 0.000
2: F1-C2-O5-C6 60°; C2-O5-C6-C7 -179°; C6-C7-C8-C9 -180°; C8-C9-C10-C11 -180°; C10-C11-C12-C13 0° | 0.048
3: F1-C2-O5-C6 61°; C2-O5-C6-C7 0°; C6-C7-C8-C9 -180°; C8-C9-C10-C11 180°; C10-C11-C12-C13 0° | 0.102
4: F1-C2-O5-C6 179°; C2-O5-C6-C7 -173°; C6-C7-C8-C9 30°; C8-C9-C10-C11 179°; C10-C11-C12-C13 177° | 0.131
5: F1-C2-O5-C6 60°; C2-O5-C6-C7 -170°; C6-C7-C8-C9 -178°; C8-C9-C10-C11 26°; C10-C11-C12-C13 -175° | 0.145